# Electron affinities of radicals, computed (gas phase, 298.15 K, ±0.5 kcal/mol)

radical,anion,electron affinity (kcal/mol)
COCOC[CH]C#N,COCOC[CH-]C#N,44.6
[CH2]C(=O)Oc1ccc(SC)cc1,[CH2-]C(=O)Oc1ccc(SC)cc1,54.0